# Calculated proton affinities (gas phase, 298.15 K, machine-learned potential, ±0.5 kcal/mol)

## COC(=O)CNCO

{"ion_formed": "COC(=O)C[NH2+]CO", "atom": "N", "proton_affinity_kcal_per_mol": 220.3}
{"ion_formed": "COC(=[OH+])CNCO", "atom": "O", "proton_affinity_kcal_per_mol": 214.7}
{"ion_formed": "COC(=O)CNC[OH2+]", "atom": "O", "proton_affinity_kcal_per_mol": 214.3}

## CC(=O)OC1CC(O)C(=O)O1

{"ion_formed": "CC(=O)OC1CC(O)C(=[OH+])O1", "atom": "O", "proton_affinity_kcal_per_mol": 197.0}
{"ion_formed": "CC(=[OH+])OC1CC(O)C(=O)O1", "atom": "O", "proton_affinity_kcal_per_mol": 195.6}
{"ion_formed": "CC(=O)OC1CC(O)C(=O)[OH+]1", "atom": "O", "proton_affinity_kcal_per_mol": 182.1}

## N#CCC(C#N)CC(F)(F)F

{"ion_formed": "N#CC(CC#[NH+])CC(F)(F)F", "atom": "N", "proton_affinity_kcal_per_mol": 182.1}
{"ion_formed": "N#CCC(C#[NH+])CC(F)(F)F", "atom": "N", "proton_affinity_kcal_per_mol": 181.0}

## CC(C)C(NC(=O)c1ccccc1)S(C)(=O)=O

{"ion_formed": "CC(C)C(NC(=[OH+])c1ccccc1)S(C)(=O)=O", "atom": "O", "proton_affinity_kcal_per_mol": 213.1}

## C#Cc1cc(C#C)[nH]n1

{"ion_formed": "C#Cc1cc(C#C)[nH+][nH]1", "atom": "N", "proton_affinity_kcal_per_mol": 211.7}

## O=Cc1cccc2cc(S)[nH]c12

{"ion_formed": "[OH+]=Cc1cccc2cc(S)[nH]c12", "atom": "O", "proton_affinity_kcal_per_mol": 205.8}
{"ion_formed": "O=Cc1cccc2cc([SH2+])[nH]c12", "atom": "S", "proton_affinity_kcal_per_mol": 183.6}